**Computed torsional profiles of C[P@@H]Cc1ccccc1 (isolated molecules, the rest relaxed at each angle, atoms numbered as in the SMILES, hydrogens last, from a machine-learned potential, ±0.1 kcal/mol)**

| P2-C3-C4-C5 angle (degrees) | energy (kcal/mol) |
| --- | --- |
| -165 | 1.9 |
| -150 | 1.4 |
| -135 | 0.8 |
| -120 | 0.3 |
| -105 | 0.0 |
| -90 | 0.0 |
| -75 | 0.3 |
| -60 | 0.8 |
| -45 | 1.4 |
| -30 | 1.8 |
| -15 | 2.0 |
| 0 | 2.1 |
| 15 | 1.9 |
| 30 | 1.5 |
| 45 | 0.8 |
| 60 | 0.3 |
| 75 | 0.0 |
| 90 | 0.0 |
| 105 | 0.3 |
| 120 | 0.8 |
| 135 | 1.4 |
| 150 | 1.8 |
| 165 | 2.0 |
| 180 | 2.1 |